Isomers (computed, isolated molecules, 298.15 K):

C5H12OSi (±0.7 kJ/mol):

| isomer | ΔH relative to the lowest isomer listed (kJ/mol) |
| --- | --- |
| CC/C=C(/O)C[SiH3] | 1.6 |
| CC/C=C(\O)C[SiH3] | 0.0 |

C10H11NO2 (±1 kJ/mol):

| isomer | ΔH relative to the lowest isomer listed (kJ/mol) |
| --- | --- |
| C[C@H]1C[C@H]1c1ccc([N+](=O)[O-])cc1 | 6.0 |
| C[C@H]1C[C@@H]1c1ccc([N+](=O)[O-])cc1 | 0.0 |

C8H16N2O (±2 kJ/mol):

| isomer | ΔH relative to the lowest isomer listed (kJ/mol) |
| --- | --- |
| C=CCCC(=N)OCN(C)C | 87.5 |
| CCCNC(=O)[C@H](N)C1CC1 | 0.0 |
| O/N=C\NCC1CCCCC1 | 89.4 |

C15H24N2OS (±1.2 kJ/mol):

| isomer | ΔH relative to the lowest isomer listed (kJ/mol) |
| --- | --- |
| O=C(N[C@]12CCS[C@H]1C2)[C@@H]1CCC[C@@H]2CCN[C@H]2C1 | 4.0 |
| O=C(N[C@]12CCS[C@H]1C2)[C@H]1CCC[C@@H]2CCN[C@H]2C1 | 4.1 |
| O=C(N[C@]12CCS[C@H]1C2)[C@H]1CCC[C@@H]2CCN[C@@H]2C1 | 0.0 |

C10H12OS (±0.9 kJ/mol):

| isomer | ΔH relative to the lowest isomer listed (kJ/mol) |
| --- | --- |
| COc1ccc(/C=C\CS)cc1 | 8.8 |
| COc1ccc(/C=C/CS)cc1 | 0.0 |

C9H18N2 (±0.9 kJ/mol):

| isomer | ΔH relative to the lowest isomer listed (kJ/mol) |
| --- | --- |
| C[C@H]1CC[C@@H](NC2CCC2)N1 | 0.9 |
| C[C@H]1CC[C@H](NC2CCC2)N1 | 0.0 |